# Geometry, calculated (isolated molecules, Å, at the energy minimum)

## CCO/C=C/[C@H]1CCC[C@@H](NC(=O)Nc2ccc[nH]2)C1, C15H23N3O2

43
C15H23N3O2
C 5.3544 -3.5999 3.4448
C 4.2607 -2.6590 3.0060
O 3.0409 -3.3847 3.0104
C 1.9364 -2.6965 2.6363
C 1.8486 -1.4158 2.2663
C 0.5448 -0.7868 1.8773
C 0.1871 0.3782 2.8042
C -1.1144 1.0541 2.3878
C -1.0477 1.5274 0.9405
C -0.7215 0.3619 0.0128
N -0.6344 0.7643 -1.3835
C -1.7821 1.0329 -2.0830
O -2.8970 0.7818 -1.6443
N -1.5726 1.5804 -3.3223
C -2.5779 1.8671 -4.2516
C -2.4538 2.3538 -5.5309
C -3.7791 2.4782 -6.0400
C -4.6424 2.0680 -5.0579
N -3.8947 1.6967 -3.9659
C 0.5801 -0.3125 0.4211
H 5.1513 -3.9796 4.4438
H 6.3108 -3.0797 3.4586
H 5.4271 -4.4436 2.7620
H 4.1756 -1.8052 3.6843
H 4.4476 -2.2740 1.9994
H 1.0631 -3.3348 2.6690
H 2.7255 -0.7802 2.2370
H -0.2435 -1.5432 1.9642
H 0.1235 0.0157 3.8311
H 1.0019 1.1101 2.7758
H -1.3336 1.8934 3.0485
H -1.9407 0.3452 2.4941
H -0.2641 2.2862 0.8378
H -1.9902 1.9788 0.6313
H -1.5353 -0.3628 0.0684
H 0.1959 1.2678 -1.6481
H -0.6354 1.6133 -3.6792
H -1.5332 2.5945 -6.0335
H -4.0585 2.8305 -7.0170
H -5.7144 2.0064 -5.0376
H -4.2004 1.3251 -3.0817
H 0.7852 -1.1546 -0.2411
H 1.4061 0.4011 0.3051

Rotational constants (GHz): 0.925, 0.094, 0.088

## CCO/C=C/[C@H]1CCC[C@@](O)(Cl)C1, C10H17ClO2

30
C10H17ClO2
C -3.0197 4.1519 0.0224
C -2.3603 2.8172 -0.2177
O -1.3771 2.6376 0.7894
C -0.6781 1.4765 0.7510
C -0.8053 0.4784 -0.1284
C 0.0114 -0.7828 -0.1126
C 0.7819 -0.9500 -1.4269
C 1.5553 -2.2630 -1.4557
C 2.5153 -2.3555 -0.2726
C 1.7620 -2.1734 1.0292
O 0.9475 -3.2879 1.2012
Cl 2.9720 -2.1153 2.3968
C 0.9789 -0.8698 1.0660
H -3.7896 4.3284 -0.7269
H -3.4810 4.1752 1.0074
H -2.2875 4.9542 -0.0357
H -1.8833 2.7819 -1.2014
H -3.0868 2.0013 -0.1645
H 0.0319 1.4476 1.5649
H -1.5286 0.5528 -0.9307
H -0.6797 -1.6297 -0.0369
H 0.0856 -0.9002 -2.2659
H 1.4722 -0.1073 -1.5351
H 0.8573 -3.1009 -1.4180
H 2.1191 -2.3523 -2.3845
H 3.0254 -3.3171 -0.2440
H 3.2712 -1.5724 -0.3389
H 0.4520 -3.1790 2.0182
H 0.4482 -0.8041 2.0190
H 1.6900 -0.0425 1.0309

Rotational constants (GHz): 1.408, 0.279, 0.250

## CCO/C=C\[C@H]1CCC[C@](O)(Cl)C1, C10H17ClO2

30
C10H17ClO2
C -0.0640 -2.3652 -3.8299
C -0.3115 -2.9205 -2.4507
O -0.4101 -1.8213 -1.5518
C -0.7145 -2.1684 -0.2733
C -0.6417 -1.2999 0.7361
C -0.2062 0.1259 0.6033
C -1.3526 1.0899 0.9246
C -0.9043 2.5447 0.8377
C 0.2765 2.8160 1.7605
C 1.4246 1.8574 1.5234
O 2.3932 2.1150 2.4846
Cl 2.1453 2.2059 -0.1276
C 0.9765 0.4049 1.5327
H -0.8822 -1.7119 -4.1258
H 0.0145 -3.1759 -4.5525
H 0.8600 -1.7913 -3.8475
H 0.5070 -3.5738 -2.1371
H -1.2402 -3.4975 -2.4212
H -1.0428 -3.1918 -0.1280
H -0.9387 -1.6573 1.7146
H 0.1133 0.2966 -0.4259
H -2.1807 0.9041 0.2401
H -1.7195 0.8782 1.9350
H -1.7262 3.2096 1.1038
H -0.6220 2.7787 -0.1903
H 0.6459 3.8353 1.6588
H -0.0230 2.6733 2.8024
H 3.1161 1.4934 2.3597
H 1.8221 -0.2379 1.2795
H 0.6854 0.1839 2.5647

Rotational constants (GHz): 1.125, 0.342, 0.312

## CCO/C=C\[C@H]1CCC[C@@](O)(Cl)C1, C10H17ClO2

30
C10H17ClO2
C 2.6350 -1.1476 3.1301
C 1.7065 -2.1810 2.5303
O 0.9335 -1.6424 1.4617
C 1.6309 -1.4635 0.3065
C 1.2161 -0.6375 -0.6543
C -0.0127 0.2123 -0.5678
C 0.2369 1.6208 -1.1073
C -1.0254 2.4735 -1.0453
C -2.1720 1.8155 -1.8088
C -2.4174 0.4147 -1.2861
O -2.9255 0.5301 0.0023
Cl -3.6759 -0.3834 -2.3481
C -1.1659 -0.4458 -1.3385
H 3.1920 -1.5803 3.9603
H 2.0652 -0.2965 3.4982
H 3.3478 -0.7897 2.3884
H 2.2665 -3.0481 2.1683
H 0.9822 -2.5278 3.2633
H 2.5272 -2.0665 0.2029
H 1.7976 -0.6117 -1.5677
H -0.3069 0.2874 0.4811
H 1.0422 2.0899 -0.5402
H 0.5790 1.5462 -2.1455
H -0.8361 3.4624 -1.4636
H -1.3211 2.6132 -0.0044
H -1.9263 1.7425 -2.8687
H -3.0952 2.3854 -1.7146
H -3.0113 -0.3519 0.3753
H -1.3854 -1.4326 -0.9250
H -0.8816 -0.5875 -2.3828

Rotational constants (GHz): 1.254, 0.318, 0.292